# Computed proton affinities (gas phase, 298.15 K, ±3 kJ/mol)

## CS(=O)(=O)CCCCC[N+](=O)[O-]

| ion formed | atom | proton affinity (kJ/mol) |
| --- | --- | --- |
| CS(=O)(=[OH+])CCCCC[N+](=O)[O-] | O | 855 |

## COC(=O)CC(=O)C=Cc1ccncc1

| ion formed | atom | proton affinity (kJ/mol) |
| --- | --- | --- |
| COC(=O)CC(=O)C=Cc1cc[nH+]cc1 | N | 951 |
| COC(=O)CC(=[OH+])C=Cc1ccncc1 | O | 898 |

## O=S(=O)(O)Oc1ncccc1Cc1ccccc1

| ion formed | atom | proton affinity (kJ/mol) |
| --- | --- | --- |
| O=S(=O)(O)Oc1[nH+]cccc1Cc1ccccc1 | N | 914 |